## Reaction enthalpies from bond strengths (computed, gas phase, 298.15 K, bond dissociation enthalpies in kJ/mol, from a machine-learned potential, ±2 kJ/mol)

CC(C)(C)N1CCC(S(C)(=O)=O)CC1 + ammonia (N) → methylamine (CN) + CC(C)N1CCC(S(C)(=O)=O)CC1
Broken: C-C in CC(C)(C)N1CCC(S(C)(=O)=O)CC1 340, N-H in ammonia (N) 449
Formed: C-N in methylamine (CN) 352, C-H in CC(C)N1CCC(S(C)(=O)=O)CC1 388
ΔH = 789 - 740 = 49 kJ/mol

C=CCCCCS(C)(=O)=O + chloromethane (CCl) → methane (C) + C=CCC(Cl)CCS(C)(=O)=O
Broken: H-C in C=CCCCCS(C)(=O)=O 416, C-Cl in chloromethane (CCl) 350
Formed: H-C in methane (C) 438, C-Cl in C=CCC(Cl)CCS(C)(=O)=O 358
ΔH = 766 - 796 = -30 kJ/mol

OCC1COO1 + hydrogen fluoride (F) → OCF + C1COO1
Broken: C-C in OCC1COO1 365, F-H in hydrogen fluoride (F) 570
Formed: C-F in OCF 488, C-H in C1COO1 400
ΔH = 935 - 888 = 47 kJ/mol